# Bonds broken and formed, computed (gas phase, 298.15 K, bond dissociation enthalpies in kJ/mol, ±2 kJ/mol)

CC(=O)Nc1cc(CN)on1 + Cl -> NCl + CC(=O)Nc1cc(C)on1
Broken: N-C in CC(=O)Nc1cc(CN)on1 305, Cl-H in Cl 431
Formed: N-Cl in NCl 256, C-H in CC(=O)Nc1cc(C)on1 377
ΔH = 736 - 633 = 103 kJ/mol

COC(=O)c1cccnc1S(C)(=O)=O + ClCl -> CS(=O)(=O)c1ncccc1C(=O)OCCl + Cl
Broken: C-H in COC(=O)c1cccnc1S(C)(=O)=O 419, Cl-Cl in ClCl 242
Formed: C-Cl in CS(=O)(=O)c1ncccc1C(=O)OCCl 347, H-Cl in Cl 431
ΔH = 661 - 778 = -117 kJ/mol